Molecules in contact (calculated, gas phase, best geometry found, against the relaxed molecules far apart, ±0.4 kJ/mol)

{"pair": "C#C with CC(C)(C)C", "interaction_energy_kj_per_mol": -5, "closest_contact": "H···H 2.91 Å"}
{"pair": "COCOCS with ClC(Cl)Cl", "interaction_energy_kj_per_mol": -7, "closest_contact": "O···H 2.24 Å"}
{"pair": "Nc1ccccc1 with FF", "interaction_energy_kj_per_mol": -7, "closest_contact": "C···F 2.86 Å"}
{"pair": "CF with CC(C)(C)C", "interaction_energy_kj_per_mol": -7, "closest_contact": "H···H 2.61 Å"}
{"pair": "[NH4+] with C1CCCCC1", "interaction_energy_kj_per_mol": -13, "closest_contact": "H···H 1.82 Å"}
{"pair": "C1CCOC1 with CF", "interaction_energy_kj_per_mol": -15, "closest_contact": "O···H 2.36 Å"}
{"pair": "ClCC(Cl)Cl with C#C", "interaction_energy_kj_per_mol": -15, "closest_contact": "H···C 2.88 Å"}
{"pair": "COCC(=O)S with N#Cc1ccccc1", "interaction_energy_kj_per_mol": -16, "closest_contact": "O···H 2.88 Å"}
{"pair": "CC(=O)F with CS", "interaction_energy_kj_per_mol": -17, "closest_contact": "O···H 2.59 Å"}
{"pair": "ClCC(Cl)Cl with c1ccccc1", "interaction_energy_kj_per_mol": -23, "closest_contact": "H···C 2.66 Å"}
{"pair": "FC[C@@H]1C=CC1 with c1cnc[nH]1", "interaction_energy_kj_per_mol": -24, "closest_contact": "F···H 1.99 Å"}
{"pair": "CC#C[C@@H]1C=N1 with COC=O", "interaction_energy_kj_per_mol": -25, "closest_contact": "H···O 2.53 Å"}